**Computed heats of reaction (gas phase, 298.15 K, ±0.3 to 0.8 kcal/mol)**

reaction	type	reaction enthalpy (kcal/mol)	Gibbs energy of reaction (kcal/mol)	log10 K
N=CO + [H][H] ⇌ NCO	hydrogenation of the C=N bond	-13.4	-5.2	3.8
N=C[N+](=O)[O-] + [H][H] ⇌ NC[N+](=O)[O-]	hydrogenation of the C=N bond	-27.2	-19.0	14.0
N=C[N+](=O)[O-] + 3 [H][H] ⇌ N=CN + 2 O	reduction of the nitro group with hydrogen	-118.2	-114.7	84.1
N=Cc1ccc(F)cc1 + ClCl ⇌ N=Cc1ccc(F)cc1Cl + Cl	chlorination of the aromatic ring	-27.5	-27.2	19.9
N=Cc1ccc(F)cc1 + O[N+](=O)[O-] ⇌ N=Cc1ccc(F)c([N+](=O)[O-])c1 + O	nitration of the aromatic ring with nitric acid	-20.1	-19.1	14.0
N=Cc1ccc(F)cc1 + [H][H] ⇌ NCc1ccc(F)cc1	hydrogenation of the C=N bond	-19.4	-11.1	8.2
N=Cc1ccc(F)cc1 + ClCl ⇌ N=Cc1ccc(F)c(Cl)c1 + Cl	chlorination of the aromatic ring	-26.4	-25.9	19.0
N=Cc1ccc(F)cc1 + C ⇌ C=N + Cc1ccc(F)cc1	exchange of groups with methane	10.7	8.2	-6.0
N=Cc1ccc(F)cc1 + O[N+](=O)[O-] ⇌ N=Cc1ccc(F)cc1[N+](=O)[O-] + O	nitration of the aromatic ring with nitric acid	-24.5	-23.2	17.0
BrCN=CCc1ccccc1 + Cl ⇌ ClCN=CCc1ccccc1 + Br	exchange of bromine for chlorine	2.2	2.1	-1.5
BrCN=CCc1ccccc1 + C ⇌ C=NCBr + CCc1ccccc1	exchange of groups with methane	9.1	6.5	-4.8
BrCN=CCc1ccccc1 + N ⇌ NCN=CCc1ccccc1 + Br	exchange of bromine for amino	1.4	1.7	-1.3
BrCN=CCc1ccccc1 + C ⇌ CC=NCBr + Cc1ccccc1	exchange of groups with methane	2.5	-0.9	0.7
BrCN=CCc1ccccc1 + ClCl ⇌ Clc1ccccc1CC=NCBr + Cl	chlorination of the aromatic ring	-29.6	-28.7	21.1
BrCN=CCc1ccccc1 + O[N+](=O)[O-] ⇌ O=[N+]([O-])c1ccccc1CC=NCBr + O	nitration of the aromatic ring with nitric acid	-28.7	-26.6	19.5
BrCN=CCc1ccccc1 + [H][H] ⇌ BrCNCCc1ccccc1	hydrogenation of the C=N bond	-27.6	-18.5	13.6
BrCN=CCc1ccccc1 + ClCl ⇌ ClC(Br)N=CCc1ccccc1 + Cl	chlorination of a saturated carbon	-27.9	-26.9	19.7
C#CC=NC + [H][H] ⇌ C=CC=NC	hydrogenation of the C#C bond to C=C	-45.6	-36.6	26.8
C#CC=NC + C ⇌ C#C + CC=NC	exchange of groups with methane	3.8	3.7	-2.7
C#CC=NC + C ⇌ C#CC + C=NC	exchange of groups with methane	4.5	3.5	-2.5
C#CC=NC + ClCl ⇌ C#CC=NCCl + Cl	chlorination of a saturated carbon	-26.9	-26.5	19.5
C#CC=NC + [H][H] ⇌ C#CCNC	hydrogenation of the C=N bond	-21.0	-12.4	9.1
C#CC=NCCC#N + [H][H] ⇌ C=CC=NCCC#N	hydrogenation of the C#C bond to C=C	-46.1	-37.3	27.3
C#CC=NCCC#N + C ⇌ C#CC=NC + CCC#N	exchange of groups with methane	3.7	1.5	-1.1
C#CC=NCCC#N + O ⇌ C#CC=NCCC(N)=O	addition of water to the C≡N bond	-18.9	-7.4	5.4
C#CC=NCCC#N + [H][H] ⇌ C#CCNCCC#N	hydrogenation of the C=N bond	-22.0	-13.4	9.8
C#CC=NCCC#N + ClCl ⇌ C#CC=NCC(Cl)C#N + Cl	chlorination of a saturated carbon	-23.7	-23.2	17.0
C#CC=NCCC#N + C ⇌ C#C + CC=NCCC#N	exchange of groups with methane	2.8	2.5	-1.8
C#CC=NCCC#N + ClCl ⇌ C#CC=NC(Cl)CC#N + Cl	chlorination of a saturated carbon	-30.2	-29.7	21.7
C#CC=NCCO + C ⇌ C#C + CC=NCCO	exchange of groups with methane	3.8	3.6	-2.6
C#CC=NCCO + [H][H] ⇌ C=CC=NCCO	hydrogenation of the C#C bond to C=C	-45.5	-36.6	26.8
C#CC=NCCO ⇌ C#CC=NC=C + O	loss of water	6.6	-4.6	3.3
C#CC=NCCO + [H][H] ⇌ C#CCNCCO	hydrogenation of the C=N bond	-21.4	-12.8	9.3
C#CC=NCCO + C ⇌ C#CC=NCC + CO	exchange of groups with methane	7.2	4.9	-3.6
C#CC=NCCO + ClCl ⇌ C#CC=NC(Cl)CO + Cl	chlorination of a saturated carbon	-29.0	-28.4	20.8
C#CC=NCCO ⇌ C#CC=NCC=O + [H][H]	loss of hydrogen from the alcohol	20.2	10.8	-7.9
C#CC=NCCO + ClCl ⇌ C#CC=NCC(O)Cl + Cl	chlorination of a saturated carbon	-34.3	-33.4	24.5
C#CC=NCF + ClCl ⇌ C#CC=NC(F)Cl + Cl	chlorination of a saturated carbon	-28.2	-27.8	20.4
C#CC=NCF + [H][H] ⇌ C#CCNCF	hydrogenation of the C=N bond	-23.9	-15.6	11.5
C#CC=NCF + C ⇌ C#C + CC=NCF	exchange of groups with methane	3.3	3.2	-2.3
C#CC=NCF + C ⇌ C#CC + C=NCF	exchange of groups with methane	4.1	3.1	-2.3
C#CC=NCF + [H][H] ⇌ C=CC=NCF	hydrogenation of the C#C bond to C=C	-46.0	-37.0	27.1